# Conformers of CCOc1cc(OC[C@@H](N)[C@H](CO)O[C@@H](O)C(=O)O)cs1, calculated (isolated molecules, atoms numbered as in the SMILES, hydrogens last, machine-learned potential, ±0.1 kcal/mol)

| conformer | shape | relative energy (kcal/mol) |
| --- | --- | --- |
| 1 | C1-C2-O3-C4 -180°; C2-O3-C4-C5 0°; C5-C6-O7-C8 -176°; C6-O7-C8-C9 173°; O7-C8-C9-N10 161°; hydrogen bond O16-H···O18 2.09 Å; hydrogen bond O19-H···O14 2.05 Å | 0.00 |
| 2 | C1-C2-O3-C4 75°; C2-O3-C4-C5 -159°; C5-C6-O7-C8 174°; C6-O7-C8-C9 -75°; O7-C8-C9-N10 -176°; hydrogen bond O16-H···O13 1.87 Å; hydrogen bond O19-H···O16 1.89 Å | 2.37 |
| 3 | C1-C2-O3-C4 -72°; C2-O3-C4-C5 151°; C5-C6-O7-C8 -177°; C6-O7-C8-C9 176°; O7-C8-C9-N10 -55°; hydrogen bond O16-H···O18 2.20 Å | 3.40 |
| 4 | C1-C2-O3-C4 79°; C2-O3-C4-C5 3°; C5-C6-O7-C8 176°; C6-O7-C8-C9 -73°; O7-C8-C9-N10 -168°; hydrogen bond O16-H···O18 2.18 Å | 3.42 |
| 5 | C1-C2-O3-C4 180°; C2-O3-C4-C5 179°; C5-C6-O7-C8 -179°; C6-O7-C8-C9 -99°; O7-C8-C9-N10 -43°; hydrogen bond O13-H···O18 1.98 Å; hydrogen bond O19-H···O16 2.01 Å | 3.43 |